Enthalpies of homolysis of Nc1cccnc1Br, calculated (isolated molecules, 298.15 K, machine-learned potential, ±0.5 kcal/mol)

bond: radicals formed | enthalpy of homolysis (kcal/mol)
C-N: [NH2] + Brc1[c]cccn1 | 107.3
C-Br: Nc1[c]nccc1 + [Br] | 78.5
N-H: [NH]c1cccnc1Br + [H] | 92.2
C-H: Nc1[c]ccnc1Br + [H] | 112.8
C-H: Nc1c[c]cnc1Br + [H] | 113.6
C-H: Nc1cc[c]nc1Br + [H] | 109.4